Computed conformers (gas phase, atoms numbered as in the SMILES, hydrogens last, machine-learned potential, ±0.4 kJ/mol):

**OB(O)[P@H]Cc1ccco1**

conformer,shape,ΔE (kJ/mol)
1,H11-O1-B2-O3 -1°; O1-B2-O3-H12 177°; O1-B2-P4-C5 147°; B2-P4-C5-C6 85°; P4-C5-C6-C7 104°,0.00
2,H11-O1-B2-O3 0°; O1-B2-O3-H12 179°; O1-B2-P4-C5 139°; B2-P4-C5-C6 -55°; P4-C5-C6-C7 104°,13.92
3,H11-O1-B2-O3 0°; O1-B2-O3-H12 -178°; O1-B2-P4-C5 156°; B2-P4-C5-C6 -168°; P4-C5-C6-C7 -111°,17.17
4,H11-O1-B2-O3 173°; O1-B2-O3-H12 175°; O1-B2-P4-C5 -72°; B2-P4-C5-C6 -47°; P4-C5-C6-C7 105°,19.24

**COCNCO**

conformer,shape,ΔE (kJ/mol)
1,C1-O2-C3-N4 179°; O2-C3-N4-C5 -60°; C3-N4-C5-O6 74°; N4-C5-O6-H15 -50°; hydrogen bond O6-H···O2 2.06 Å,0.00
2,C1-O2-C3-N4 -73°; O2-C3-N4-C5 -58°; C3-N4-C5-O6 71°; N4-C5-O6-H15 -58°; hydrogen bond O6-H···O2 2.15 Å,0.54
3,C1-O2-C3-N4 -176°; O2-C3-N4-C5 68°; C3-N4-C5-O6 80°; N4-C5-O6-H15 49°,12.07
4,C1-O2-C3-N4 179°; O2-C3-N4-C5 -62°; C3-N4-C5-O6 -163°; N4-C5-O6-H15 47°,12.75
5,C1-O2-C3-N4 -68°; O2-C3-N4-C5 -79°; C3-N4-C5-O6 -66°; N4-C5-O6-H15 165°,17.11

**CC[C@]1(CC=O)CN[C@@H](N(C#N)C(=O)c2cc(OC)on2)S1**

conformer,shape,ΔE (kJ/mol)
1,C1-C2-C3-C4 48°; C2-C3-C4-C5 60°; C3-C4-C5-O6 6°; N8-C9-N10-C11 84°; C9-N10-C13-O14 168°,0.00
2,C1-C2-C3-C4 -58°; C2-C3-C4-C5 -64°; C3-C4-C5-O6 -6°; N8-C9-N10-C11 77°; C9-N10-C13-O14 -6°,0.36
3,C1-C2-C3-C4 -57°; C2-C3-C4-C5 -54°; C3-C4-C5-O6 -84°; N8-C9-N10-C11 56°; C9-N10-C13-O14 173°,9.19
4,C1-C2-C3-C4 178°; C2-C3-C4-C5 63°; C3-C4-C5-O6 -113°; N8-C9-N10-C11 56°; C9-N10-C13-O14 3°,9.64
5,C1-C2-C3-C4 179°; C2-C3-C4-C5 -64°; C3-C4-C5-O6 -6°; N8-C9-N10-C11 57°; C9-N10-C13-O14 2°,13.53

**O=[N+]([O-])c1ccc(C/N=C/F)cc1**

conformer,shape,ΔE (kJ/mol)
1,O1-N2-C4-C5 178°; C6-C7-C8-N9 -18°; C7-C8-N9-C10 -125°,0.00
2,O1-N2-C4-C5 0°; C6-C7-C8-N9 -43°; C7-C8-N9-C10 -124°,0.47